**Isomers (calculated, isolated molecules, 298.15 K)**

C10H18FN3O5 (±0.013 eV)

isomer	ΔH relative to the lowest isomer listed (eV)
CN(CO)[C@@]1(OCF)[C@@H](C(N)=O)C[C@H]1NC(=O)CO	0.235
CN(CO)[C@]1(OCF)[C@@H](C(N)=O)C[C@H]1NC(=O)CO	0.000
CN(CO)[C@@]1(OCF)[C@H](NC(=O)CO)C[C@H]1C(N)=O	0.084
CN(CO)[C@@]1(OCF)[C@@H](NC(=O)CO)C[C@@H]1C(N)=O	0.301

C8H13Br (±0.008 eV)

isomer	ΔH relative to the lowest isomer listed (eV)
Br[C@@H]1CC[C@H](C2CC2)C1	0.011
Br[C@@H]1CC[C@@H](C2CC2)C1	0.000

C9H11NO2S (±0.02 eV)

isomer	ΔH relative to the lowest isomer listed (eV)
C/N=C(\CCC(=O)O)c1cccs1	0.000
O=CN(Cc1cccs1)C[C@@H]1CO1	1.377

C9H10O2S2 (±0.01 eV)

isomer	ΔH relative to the lowest isomer listed (eV)
C=C(/C=C\c1cccs1)S(C)(=O)=O	0.119
C=C(/C=C/c1cccs1)S(C)(=O)=O	0.000